## Computed tautomeric equilibria (isolated molecules, 298.15 K, ±0.2 to 0.7 kcal/mol)

| tautomer A | tautomer B | ΔH (A to B) (kcal/mol) | ΔG (A to B) (kcal/mol) | B at equilibrium (%) |
| --- | --- | --- | --- | --- |
| SC=C1CO1 | S=CC1CO1 | -7.2 | -6.5 | >99 |
| CC(CBr)(c1cn[nH]c1)C(CN=O)C(F)(F)F | CC(CBr)(c1cn[nH]c1)C(C=NO)C(F)(F)F | -15.3 | -15.8 | >99 |
| C=C(O)NCC#CCC(F)(F)F | CC(=O)NCC#CCC(F)(F)F | -24.3 | -25.5 | >99 |
| CC(O)=NCC#CCC(F)(F)F | CC(=O)NCC#CCC(F)(F)F | -12.2 | -13.0 | >99 |
| C=CC(OC=CCO)OC(=C)O | C=CC(OC=CCO)OC(C)=O | -27.8 | -28.3 | >99 |
| C=C(O)ON1CC(C2CC2)C=C1O | CC(=O)ON1CC(C2CC2)CC1=O | -44.4 | -44.8 | >99 |
| CC(=O)ON1CC(C2CC2)C=C1O | CC(=O)ON1CC(C2CC2)CC1=O | -20.2 | -20.3 | >99 |
| C=C(O)ON1CC(C2CC2)CC1=O | CC(=O)ON1CC(C2CC2)CC1=O | -22.7 | -23.5 | >99 |
| C=C(O)OC(CN(C)C)c1ccccc1 | CC(=O)OC(CN(C)C)c1ccccc1 | -26.0 | -27.6 | >99 |
| NCc1ccc2ccc(=O)cc-2[nH]1 | NCc1ccc2ccc(O)cc2n1 | -11.8 | -12.2 | >99 |
| NCc1ccc2c(n1)CC(=O)C=C2 | NCc1ccc2ccc(O)cc2n1 | -9.5 | -9.1 | >99 |
| COCC=C(O)OO | COCCC(=O)OO | -24.8 | -24.4 | >99 |
| CC(C)CNC(O)=CC=[N+]=[N-] | CC(C)CNC(=O)CC=[N+]=[N-] | -19.5 | -19.8 | >99 |
| CC(C)CN=C(O)CC=[N+]=[N-] | CC(C)CNC(=O)CC=[N+]=[N-] | -13.0 | -13.8 | >99 |
| C=C(O)N(C)CC=O | CC(=O)N(C)CC=O | -24.7 | -25.9 | >99 |
| C=C(O)N(C)C=CO | CC(=O)N(C)CC=O | -32.7 | -33.2 | >99 |
| CC(=O)N(C)C=CO | CC(=O)N(C)CC=O | -3.7 | -4.3 | >99 |
| CN(C)NC(=C(O)O)C(C)(C)C | CN(C)NC(C(=O)O)C(C)(C)C | -23.2 | -23.9 | >99 |